Conformers (computed, isolated molecules, atoms numbered as in the SMILES, hydrogens last, ±0.1 kcal/mol):

**CC(=O)O/C=N/C(=O)CCCO**

| conformer | shape | relative energy (kcal/mol) |
| --- | --- | --- |
| 1 | C1-C2-O4-C5 178°; C2-O4-C5-N6 177°; C5-N6-C7-O8 -60°; N6-C7-C9-C10 -156°; C7-C9-C10-C11 75° | 0.00 |
| 2 | C1-C2-O4-C5 180°; C2-O4-C5-N6 -178°; C5-N6-C7-O8 54°; N6-C7-C9-C10 55°; C7-C9-C10-C11 68° | 0.85 |
| 3 | C1-C2-O4-C5 177°; C2-O4-C5-N6 173°; C5-N6-C7-O8 -47°; N6-C7-C9-C10 -168°; C7-C9-C10-C11 -68°; hydrogen bond O12-H···O8 1.89 Å | 1.01 |
| 4 | C1-C2-O4-C5 -178°; C2-O4-C5-N6 -175°; C5-N6-C7-O8 49°; N6-C7-C9-C10 172°; C7-C9-C10-C11 -69° | 1.06 |

**Nc1ccc([C@@H]2CC[C@@H]2CCl)cc1**

| conformer | shape | relative energy (kcal/mol) |
| --- | --- | --- |
| 1 | H14-N1-C2-C3 26°; C4-C5-C6-C7 -165°; C8-C9-C10-Cl11 179° | 0.00 |
| 2 | H14-N1-C2-C3 -27°; C4-C5-C6-C7 -11°; C8-C9-C10-Cl11 72° | 0.01 |
| 3 | H14-N1-C2-C3 28°; C4-C5-C6-C7 24°; C8-C9-C10-Cl11 -180° | 1.19 |
| 4 | H14-N1-C2-C3 -27°; C4-C5-C6-C7 24°; C8-C9-C10-Cl11 -179° | 1.38 |

**Nc1ccc([C@@H]2CC[C@H]2CCl)cc1**

| conformer | shape | relative energy (kcal/mol) |
| --- | --- | --- |
| 1 | H14-N1-C2-C3 27°; C4-C5-C6-C7 -134°; C8-C9-C10-Cl11 53° | 0.00 |
| 2 | H14-N1-C2-C3 -27°; C4-C5-C6-C7 -134°; C8-C9-C10-Cl11 53° | 0.04 |
| 3 | H14-N1-C2-C3 156°; C4-C5-C6-C7 125°; C8-C9-C10-Cl11 -68° | 0.79 |
| 4 | H14-N1-C2-C3 156°; C4-C5-C6-C7 -168°; C8-C9-C10-Cl11 168° | 1.91 |
| 5 | H14-N1-C2-C3 -156°; C4-C5-C6-C7 -150°; C8-C9-C10-Cl11 -72° | 2.16 |

**C#CCn1nc(C(=O)O)c(C(=O)N(C)/C=N\c2ccccc2)n1**

| conformer | shape | relative energy (kcal/mol) |
| --- | --- | --- |
| 1 | C2-C3-N4-N5 -126°; N5-C6-C7-O8 13°; C6-C7-O9-H27 0°; C6-C10-C11-O12 -23°; C10-C11-N13-C14 174°; hydrogen bond O9-H···O12 1.67 Å | 0.00 |
| 2 | C2-C3-N4-N5 87°; N5-C6-C7-O8 -179°; C6-C7-O9-H27 -180°; C6-C10-C11-O12 103°; C10-C11-N13-C14 178° | 1.20 |
| 3 | C2-C3-N4-N5 41°; N5-C6-C7-O8 176°; C6-C7-O9-H27 0°; C6-C10-C11-O12 128°; C10-C11-N13-C14 164°; hydrogen bond O9-H···N5 2.12 Å | 1.45 |
| 4 | C2-C3-N4-N5 -103°; N5-C6-C7-O8 16°; C6-C7-O9-H27 0°; C6-C10-C11-O12 -25°; C10-C11-N13-C14 -12°; hydrogen bond O9-H···O12 1.67 Å | 1.47 |

**CS/C=C/C(=O)OCc1ccc(F)cc1**

| conformer | shape | relative energy (kcal/mol) |
| --- | --- | --- |
| 1 | C1-S2-C3-C4 -1°; C3-C4-C5-O6 174°; C4-C5-O7-C8 176°; C5-O7-C8-C9 -86°; O7-C8-C9-C10 93° | 0.00 |
| 2 | C1-S2-C3-C4 -179°; C3-C4-C5-O6 0°; C4-C5-O7-C8 -179°; C5-O7-C8-C9 86°; O7-C8-C9-C10 86° | 1.28 |
| 3 | C1-S2-C3-C4 -174°; C3-C4-C5-O6 1°; C4-C5-O7-C8 -178°; C5-O7-C8-C9 85°; O7-C8-C9-C10 82° | 1.29 |
| 4 | C1-S2-C3-C4 -179°; C3-C4-C5-O6 -1°; C4-C5-O7-C8 -178°; C5-O7-C8-C9 82°; O7-C8-C9-C10 77° | 1.29 |
| 5 | C1-S2-C3-C4 -172°; C3-C4-C5-O6 3°; C4-C5-O7-C8 178°; C5-O7-C8-C9 -81°; O7-C8-C9-C10 -74° | 1.38 |

**CS/C=C\C(=O)OCc1ccc(F)cc1**

| conformer | shape | relative energy (kcal/mol) |
| --- | --- | --- |
| 1 | C1-S2-C3-C4 180°; C3-C4-C5-O6 0°; C4-C5-O7-C8 179°; C5-O7-C8-C9 -85°; O7-C8-C9-C10 95° | 0.00 |
| 2 | C1-S2-C3-C4 180°; C3-C4-C5-O6 0°; C4-C5-O7-C8 -179°; C5-O7-C8-C9 87°; O7-C8-C9-C10 89° | 0.02 |
| 3 | C1-S2-C3-C4 -179°; C3-C4-C5-O6 -1°; C4-C5-O7-C8 -176°; C5-O7-C8-C9 84°; O7-C8-C9-C10 83° | 0.03 |
| 4 | C1-S2-C3-C4 180°; C3-C4-C5-O6 0°; C4-C5-O7-C8 -180°; C5-O7-C8-C9 179°; O7-C8-C9-C10 89° | 0.85 |
| 5 | C1-S2-C3-C4 -180°; C3-C4-C5-O6 178°; C4-C5-O7-C8 176°; C5-O7-C8-C9 -82°; O7-C8-C9-C10 -77° | 1.23 |